**Bonds broken and formed, calculated (gas phase, 298.15 K, bond dissociation enthalpies in kcal/mol, from a machine-learned potential, ±0.6 kcal/mol)**

CC(=O)c1cnc([N+](=O)[O-])cn1 + OO (hydrogen peroxide) -> CC(=O)O (acetic acid) + O=[N+]([O-])c1cnc(O)cn1; broken C-C in CC(=O)c1cnc([N+](=O)[O-])cn1 93.6, O-O in OO (hydrogen peroxide) 50.1; formed C-O in CC(=O)O (acetic acid) 109.3, C-O in O=[N+]([O-])c1cnc(O)cn1 116.3; ΔH 143.7 - 225.6 = -81.9 kcal/mol

CCC(C)(C)CC(F)(F)F + OO (hydrogen peroxide) -> CC(C)(O)CC(F)(F)F + CCO (ethanol); broken C-C in CCC(C)(C)CC(F)(F)F 83.2, O-O in OO (hydrogen peroxide) 50.1; formed C-O in CC(C)(O)CC(F)(F)F 94.5, C-O in CCO (ethanol) 93.9; ΔH 133.3 - 188.4 = -55.1 kcal/mol